**Heats of reaction (calculated, gas phase, 298.15 K, from a machine-learned potential, ±0.8 kcal/mol)**

{"reaction": "CP(C)CC(=O)Oc1ccccc1 + water, O → CP(C)CC(=O)O + phenol, Oc1ccccc1", "type": "hydrolysis of the C(=O)-O bond", "heat_of_reaction_kcal_per_mol": -1.4}